# Acidities, calculated (isolated molecules, 298.15 K, machine-learned potential, ±2 kJ/mol)

## NCC=NCS

ion formed	atom	deprotonation enthalpy (kJ/mol)
NCC=NC[S-]	S	1461
[NH-]CC=NCS	N	1610

## CC#CC(C)=Cc1ccc(N)cc1

ion formed	atom	deprotonation enthalpy (kJ/mol)
CC#CC(C)=Cc1ccc([NH-])cc1	N	1502

## C#Cc1nc2c(s1)CC(C=C(F)c1ccsc1C=O)C2

ion formed	atom	deprotonation enthalpy (kJ/mol)
[C-]#Cc1nc2c(s1)CC(C=C(F)c1ccsc1C=O)C2	C	1499

## CN(C)C1CCNC1

ion formed	atom	deprotonation enthalpy (kJ/mol)
CN(C)C1CC[N-]C1	N	1629